# Tautomeric equilibria (calculated, isolated molecules, 298.15 K, machine-learned potential, ±0.4 kcal/mol)

tautomer A: tautomer B | ΔH (A to B) (kcal/mol) | ΔG (A to B) (kcal/mol)
CC(=O)CCPC#N: CC(O)=CCPC#N | 10.9 | 10.9
CC(=O)CCPC#N: C=C(O)CCPC#N | 11.8 | 12.4
CC(=O)CCPC(=O)O: CC(O)=CCPC(=O)O | 7.6 | 8.8
CC(=O)CCPC(=O)O: C=C(O)CCPC(=O)O | 12.1 | 13.5